Molecules relaxed and distorted, calculated positions (Å). Atoms in the order of the SMILES, hydrogens last

# CC(=O)CC(=C=O)C(C)C

0.928 eV higher:
atom	x (Å)	y (Å)	z (Å)
C1	2.105	0.073	-1.949
C2	0.608	-0.080	-1.987
O3	-0.099	0.630	-2.667
C4	0.005	-1.155	-1.098
C5	0.058	-0.716	0.349
C6	0.687	-1.477	1.217
O7	1.246	-2.160	1.981
C8	-0.587	0.587	0.785
C9	-2.064	0.617	0.400
C10	-0.409	0.831	2.277
H11	2.448	0.159	-0.918
H12	2.404	0.944	-2.521
H13	2.569	-0.820	-2.369
H14	-1.024	-1.315	-1.418
H15	0.559	-2.087	-1.227
H16	0.065	1.639	0.081
H17	-2.508	1.565	0.705
H18	-2.199	0.518	-0.676
H19	-2.602	-0.191	0.898
H20	-0.845	1.788	2.557
H21	-0.908	0.052	2.856
H22	0.644	0.843	2.560

Relaxed:
atom	x (Å)	y (Å)	z (Å)
C1	2.105	0.073	-1.949
C2	0.608	-0.080	-1.987
O3	-0.099	0.630	-2.667
C4	0.005	-1.155	-1.098
C5	0.058	-0.716	0.349
C6	0.687	-1.477	1.217
O7	1.246	-2.160	1.981
C8	-0.587	0.587	0.785
C9	-2.064	0.617	0.400
C10	-0.409	0.831	2.277
H11	2.448	0.159	-0.918
H12	2.404	0.944	-2.521
H13	2.569	-0.820	-2.369
H14	-1.024	-1.315	-1.418
H15	0.559	-2.087	-1.227
H16	-0.086	1.396	0.244
H17	-2.508	1.565	0.705
H18	-2.199	0.518	-0.676
H19	-2.602	-0.191	0.898
H20	-0.845	1.788	2.557
H21	-0.908	0.052	2.856
H22	0.644	0.843	2.560

# CC#C[C@H]1COC(=O)[C@@H]1C(=O)OC

Relaxed:
atom	x (Å)	y (Å)	z (Å)
C1	-0.480	0.368	4.040
C2	-0.212	-0.168	2.708
C3	0.020	-0.605	1.608
C4	0.279	-1.149	0.283
C5	-0.368	-2.517	0.048
O6	-0.504	-2.631	-1.375
C7	-0.508	-1.408	-1.951
O8	-0.648	-1.239	-3.124
C9	-0.311	-0.345	-0.871
C10	0.585	0.757	-1.380
O11	1.787	0.712	-1.355
O12	-0.126	1.768	-1.877
C13	0.662	2.810	-2.468
H14	0.401	0.276	4.673
H15	-1.299	-0.170	4.513
H16	-0.751	1.420	3.981
H17	1.354	-1.223	0.112
H18	-1.356	-2.568	0.505
H19	0.241	-3.346	0.393
H20	-1.292	0.060	-0.622
H21	1.331	3.240	-1.728
H22	1.244	2.411	-3.293
H23	-0.050	3.547	-2.820

0.224 eV higher:
atom	x (Å)	y (Å)	z (Å)
C1	-0.462	0.368	4.034
C2	-0.225	-0.182	2.688
C3	0.037	-0.602	1.596
C4	0.285	-1.141	0.275
C5	-0.368	-2.504	0.029
O6	-0.478	-2.629	-1.385
C7	-0.520	-1.444	-1.951
O8	-0.665	-1.243	-3.095
C9	-0.297	-0.359	-0.878
C10	0.557	0.766	-1.379
O11	1.762	0.709	-1.374
O12	-0.112	1.765	-1.882
C13	0.702	2.791	-2.477
H14	0.433	0.307	4.674
H15	-1.268	-0.168	4.517
H16	-0.756	1.419	3.973
H17	1.367	-1.216	0.128
H18	-1.363	-2.574	0.531
H19	0.239	-3.350	0.393
H20	-1.252	0.063	-0.624
H21	1.296	3.286	-1.715
H22	1.245	2.425	-3.339
H23	-0.048	3.532	-2.816

# O=[N+]([O-])c1ccc(C[C@H](Br)c2ccco2)cc1

3.478 eV higher:
atom	x (Å)	y (Å)	z (Å)
O1	0.751	-4.881	1.007
N2	1.306	-3.738	1.307
O3	1.987	-3.701	2.253
C4	1.048	-2.590	0.462
C5	0.193	-2.785	-0.774
C6	-0.043	-1.634	-1.408
C7	0.467	-0.416	-1.054
C8	0.163	0.776	-1.962
C9	-1.156	1.467	-1.441
Br10	-1.618	3.086	-2.712
C11	-0.947	1.964	0.031
C12	-1.883	1.737	0.992
C13	-1.349	2.398	2.008
C14	-0.182	2.959	1.608
O15	-0.082	2.775	0.327
C16	1.260	-0.287	0.091
C17	1.547	-1.407	0.836
H18	-0.312	-3.822	-0.927
H19	-0.638	-1.683	-2.240
H20	1.092	1.618	-1.782
H21	0.040	0.634	-3.071
H22	-2.036	0.863	-1.631
H23	-2.787	1.005	1.129
H24	-1.579	2.380	3.092
H25	0.488	3.625	2.064
H26	1.616	0.638	0.212
H27	2.143	-1.343	1.758

Relaxed:
atom	x (Å)	y (Å)	z (Å)
O1	0.749	-4.815	0.965
N2	1.297	-3.767	1.272
O3	2.059	-3.631	2.218
C4	1.023	-2.586	0.445
C5	0.204	-2.725	-0.665
C6	-0.047	-1.602	-1.441
C7	0.508	-0.363	-1.114
C8	0.179	0.854	-1.937
C9	-1.132	1.475	-1.454
Br10	-1.596	2.968	-2.655
C11	-1.086	1.938	-0.056
C12	-1.888	1.700	1.012
C13	-1.292	2.384	2.121
C14	-0.180	2.983	1.634
O15	-0.033	2.722	0.307
C16	1.326	-0.262	0.012
C17	1.593	-1.374	0.799
H18	-0.212	-3.689	-0.904
H19	-0.676	-1.692	-2.317
H20	0.970	1.597	-1.856
H21	0.073	0.587	-2.987
H22	-1.956	0.777	-1.561
H23	-2.787	1.110	1.009
H24	-1.646	2.423	3.135
H25	0.576	3.605	2.074
H26	1.753	0.695	0.274
H27	2.225	-1.314	1.671

# O=C(O)/C=C\[C@H](O)Br

4.091 eV higher:
atom	x (Å)	y (Å)	z (Å)
O1	-0.870	-1.831	0.401
C2	0.344	-1.577	0.065
O3	0.948	-2.725	-0.031
C4	1.116	-0.353	-0.435
C5	0.596	0.833	-0.417
C6	-0.758	1.273	0.248
O7	-1.122	2.314	-0.418
Br8	-0.764	1.841	2.322
H9	0.441	-3.419	-0.182
H10	1.896	-0.515	-0.699
H11	1.320	1.739	-0.633
H12	-1.341	0.255	0.422
H13	-2.100	2.579	-0.255

Relaxed:
atom	x (Å)	y (Å)	z (Å)
O1	-0.792	-1.718	0.418
C2	0.314	-1.649	-0.059
O3	1.036	-2.743	-0.371
C4	1.066	-0.421	-0.385
C5	0.592	0.821	-0.239
C6	-0.752	1.207	0.259
O7	-1.191	2.279	-0.492
Br8	-0.512	1.739	2.167
H9	0.489	-3.504	-0.136
H10	2.066	-0.569	-0.765
H11	1.219	1.663	-0.504
H12	-1.453	0.385	0.321
H13	-2.081	2.508	-0.213